Electron affinities of radicals, calculated (gas phase, 298.15 K, ±0.6 kcal/mol)

| radical | anion | electron affinity (kcal/mol) |
| --- | --- | --- |
| [O]B(O)c1cncc(Oc2ccccc2B(O)O)c1 | [O-]B(O)c1cncc(Oc2ccccc2B(O)O)c1 | 87.5 |
| [O]B(O)c1ccccc1Oc1cncc(B(O)O)c1 | [O-]B(O)c1ccccc1Oc1cncc(B(O)O)c1 | 94.1 |
| CC([NH])(C#N)CCl | CC([NH-])(C#N)CCl | 50.7 |
| [S]C1CCC(Cl)CC1 | [S-]C1CCC(Cl)CC1 | 54.2 |
| [O]C(=O)c1cnc(Cc2ccccc2)nc1 | O=C([O-])c1cnc(Cc2ccccc2)nc1 | 93.8 |
| N#Cc1cccc2c1[N]C(Cl)=C2 | N#Cc1cccc2cc(Cl)[n-]c12 | 77.5 |
| CCc1cccc(S(=O)(=O)[N]CNC(C)=O)c1 | CCc1cccc(S(=O)(=O)[N-]CNC(C)=O)c1 | 79.6 |
| CCc1cccc(S(=O)(=O)NC[N]C(C)=O)c1 | CCc1cccc(S(=O)(=O)NC[N-]C(C)=O)c1 | 79.9 |
| [CH2]C(=O)NCNS(=O)(=O)c1cccc(CC)c1 | [CH2-]C(=O)NCNS(=O)(=O)c1cccc(CC)c1 | 54.1 |
| [CH2]C(=O)c1cc([N+](=O)[O-])nc(S(C)(=O)=O)n1 | [CH2-]C(=O)c1cc([N+](=O)[O-])nc(S(C)(=O)=O)n1 | 72.4 |
| [CH2]S(=O)(=O)c1nc(C(C)=O)cc([N+](=O)[O-])n1 | [CH2-]S(=O)(=O)c1nc(C(C)=O)cc([N+](=O)[O-])n1 | 67.7 |